**Isomers (computed, gas phase, 298.15 K, ±1 kJ/mol)**

**C7H10N2O3**

isomer: enthalpy above the lowest of these (kJ/mol)
C=C[C@@H](N/C=C\C(N)=O)C(=O)O: 0.0
C=C[C@@H](N/C=C/C(N)=O)C(=O)O: 11.3

**C6H9NO3**

CC(=O)C[C@@H]1O[C@H]1C(N)=O: 0.0
CC(=O)C[C@@H]1O[C@@H]1C(N)=O: 3.4

**C14H11F3O**

C#C[C@@H](/C=C/c1ccc(C(F)(F)F)cc1)OC=C: 0.0
C#C[C@@H](/C=C\c1ccc(C(F)(F)F)cc1)OC=C: 6.0

**C14H27F2N4O3P**

CCO[C@@H]1CCC[C@@](N(NC(N)=O)C(F)F)(P(C)C)[C@@H]1NC(C)=O: 0.0
CCO[C@@H]1CCC[C@](N(NC(N)=O)C(F)F)(P(C)C)[C@@H]1NC(C)=O: 21.1
CCO[C@@H]1CCC[C@](N(NC(N)=O)C(F)F)(P(C)C)[C@H]1NC(C)=O: 21.5
CCO[C@@H]1CCC[C@@](N(NC(N)=O)C(F)F)(P(C)C)[C@H]1NC(C)=O: 38.6